Distorted molecules: computed positions (Å) and forces (eV/Å, ±0.009); atoms in the order of the SMILES, hydrogens last

C=CCC[C@@](O)(C#N)CC

Energy above the relaxed shape: 0.40 eV

atom  x (Å)  y (Å)  z (Å)  Fx (eV/Å)  Fy (eV/Å)  Fz (eV/Å)
C1    -2.15  -1.21  1.94   -1.23      0.98       0.89
C2    -2.34  -0.54  0.79   -0.52      0.85       1.08
C3    -1.75  -0.92  -0.51  -0.14      -2.32      -0.23
C4    -0.75  0.03   -1.08  1.15       0.16       -0.77
C5    0.55   0.23   -0.22  -0.91      0.17       -1.38
O6    0.24   0.89   0.96   1.14       1.57       0.17
C7    1.12   -1.07  0.07   0.93       -2.87      0.57
N8    1.53   -2.15  0.30   -0.59      1.75       -0.36
C9    1.57   1.05   -1.01  -0.75      2.48       2.19
C10   2.84   1.36   -0.22  0.12       -1.32      -0.30
H11   -1.60  -2.15  1.97   0.00       0.20       0.05
H12   -2.65  -0.84  2.91   0.94       -0.74      -1.58
H13   -2.94  0.41   0.82   0.60       -0.98      0.02
H14   -2.56  -1.04  -1.25  0.29       0.05       0.32
H15   -1.28  -1.95  -0.38  -0.56      1.24       -0.24
H16   -1.20  1.02   -1.20  0.22       0.03       -0.09
H17   -0.44  -0.36  -2.09  -0.24      0.46       0.81
H18   -0.45  0.47   1.44   -0.83      -0.79      0.37
H19   1.76   0.62   -1.93  0.52       -1.27      -1.81
H20   1.06   2.01   -1.24  0.18       -0.50      0.17
H21   3.35   0.40   0.02   -0.18      0.62       0.01
H22   2.61   1.87   0.71   -0.07      0.13       0.19
H23   3.55   1.95   -0.80  -0.06      0.12       -0.08

CC#CNC(=O)Nc1ccncc1

Energy above the relaxed shape: 1.46 eV

atom  x (Å)  y (Å)  z (Å)  Fx (eV/Å)  Fy (eV/Å)  Fz (eV/Å)
C1    -2.12  -2.37  -3.02  0.01       -0.02      -0.01
C2    -1.08  -2.40  -2.00  0.07       0.00       0.08
C3    -0.21  -2.45  -1.16  -0.08      0.00       -0.08
N4    0.74   -2.45  -0.20  0.02       0.02       0.02
C5    1.10   -1.35  0.58   0.04       -0.13      0.00
O6    1.97   -1.45  1.41   -0.02      0.02       -0.02
N7    0.38   -0.23  0.29   0.08       0.05       0.10
C8    0.50   1.03   0.89   0.02       -1.05      -0.38
C9    -0.35  2.04   0.44   0.82       -5.03      -1.13
C10   -0.13  3.14   1.08   -7.26      9.20       -3.68
N11   0.60   3.61   1.99   3.05       -0.59      2.80
C12   1.40   2.63   2.40   1.24       -0.22      1.15
C13   1.40   1.33   1.90   0.10       0.00       0.10
H14   -2.58  -1.38  -3.06  -0.02      0.02       0.00
H15   -2.90  -3.09  -2.81  -0.01      0.00       0.00
H16   -1.71  -2.58  -4.01  0.00       0.00       0.00
H17   1.26   -3.28  -0.01  0.00       -0.01      0.00
H18   -0.31  -0.32  -0.44  0.01       -0.01      0.01
H19   -1.07  1.85   -0.35  0.00       0.43       0.17
H20   -0.91  4.09   0.67   1.86       -2.60      0.84
H21   2.09   2.88   3.19   0.08       -0.11      0.03
H22   2.07   0.58   2.29   -0.01      0.03       0.00

CC(=O)O[C@@H](CP(C)C)[N+](=O)[O-]

Energy above the relaxed shape: 0.50 eV

atom  x (Å)  y (Å)  z (Å)  Fx (eV/Å)  Fy (eV/Å)  Fz (eV/Å)
C1    -0.10  -2.23  -2.70  -0.45      -1.57      2.14
C2    -1.05  -1.74  -1.61  -0.92      -0.44      0.02
O3    -2.16  -2.15  -1.29  2.08       0.58       -0.76
O4    -0.46  -0.67  -1.01  -0.99      0.75       1.23
C5    -1.31  -0.01  -0.02  0.99       -2.15      -0.32
C6    -0.50  0.95   0.76   0.60       -0.98      0.38
P7    0.85   0.12   1.74   0.12       0.09       0.13
C8    2.25   0.20   0.54   0.43       -1.54      0.94
C9    1.32   1.57   2.79   0.34       0.07       -0.79
N10   -2.41  0.66   -0.74  -2.53      1.25       4.22
O11   -2.37  0.86   -1.89  0.35       0.25       -3.24
O12   -3.32  1.08   0.04   1.44       -0.83      -1.16
H13   0.90   -2.42  -2.27  -0.44      0.37       -0.16
H14   -0.04  -1.52  -3.47  0.08       0.97       -1.11
H15   -0.49  -3.18  -3.03  -0.09      -0.10      -0.45
H16   -1.80  -0.77  0.63   0.26       0.47       -0.54
H17   -0.06  1.68   0.13   0.44       0.98       -0.87
H18   -1.15  1.43   1.45   -0.59      0.49       0.69
H19   2.06   -0.55  -0.24  0.19       0.33       0.21
H20   2.33   1.17   0.11   0.22       0.77       -0.37
H21   3.20   -0.08  1.09   -1.08      0.41       -0.71
H22   1.47   2.45   2.16   0.12       -0.15      0.20
H23   0.58   1.80   3.51   -0.93      0.10       0.49
H24   2.21   1.35   3.37   0.35       -0.11      -0.18

C=C[C@@H](N)OC/C=C\NC(C)=O

Energy above the relaxed shape: 0.30 eV

atom  x (Å)  y (Å)  z (Å)  Fx (eV/Å)  Fy (eV/Å)  Fz (eV/Å)
C1    -3.31  -0.77  0.59   0.00       0.01       0.00
C2    -2.01  -0.62  0.32   0.02       0.00       -0.02
C3    -1.01  -0.01  1.26   0.03       -0.01      -0.03
N4    -1.52  0.07   2.59   -0.01      0.00       0.04
O5    0.17   -0.82  1.10   -0.01      0.01       0.09
C6    1.33   -0.27  1.72   -0.04      -0.02      -0.04
C7    1.84   0.98   1.07   0.09       0.17       0.01
C8    1.83   1.21   -0.25  -0.73      -1.34      0.06
N9    1.27   0.26   -1.15  3.55       6.22       -2.75
C10   1.35   0.57   -2.53  -0.47      -0.93      0.81
C11   0.68   -0.47  -3.38  0.02       0.06       -0.17
O12   1.89   1.55   -3.00  -0.14      -0.30      0.61
H13   -3.97  -1.21  -0.13  0.00       0.00       -0.01
H14   -3.72  -0.43  1.53   -0.01      0.00       0.01
H15   -1.61  -0.94  -0.64  -0.01      0.01       0.03
H16   -0.76  1.01   0.93   0.00       -0.01      -0.01
H17   -1.64  -0.85  2.99   0.00       0.01       0.00
H18   -0.93  0.62   3.19   0.00       0.00       0.00
H19   1.14   -0.09  2.79   0.00       0.01       0.00
H20   2.07   -1.07  1.66   0.01       0.01       -0.01
H21   2.26   1.75   1.71   0.01       0.00       0.04
H22   2.23   2.11   -0.68  -0.10      -0.15      -0.21
H23   0.83   -0.49  -0.82  -2.21      -3.73      1.58
H24   1.36   -0.78  -4.17  -0.02      -0.01      -0.02
H25   -0.19  -0.02  -3.86  0.00       -0.01      -0.01
H26   0.36   -1.34  -2.82  0.01       0.01       0.01

O=C1N[C@@H](CCO)[C@H]1C1CC1

Energy above the relaxed shape: 3.30 eV

atom  x (Å)  y (Å)  z (Å)  Fx (eV/Å)  Fy (eV/Å)  Fz (eV/Å)
O1    -2.93  -0.33  0.00   4.07       1.55       -1.24
C2    -1.78  0.27   -0.10  -9.61      -3.79      2.84
N3    -1.28  1.01   0.90   2.33       -0.34      -3.82
C4    -0.14  1.20   0.04   5.49       4.03       0.11
C5    1.27   0.75   0.48   -3.69      -2.04      6.69
C6    1.84   1.54   1.69   -3.58      -0.69      1.77
O7    0.80   1.43   2.90   1.95       -1.96      -0.90
C8    -0.73  0.37   -1.07  -1.29      1.96       -2.53
C9    -0.19  -0.86  -1.67  2.92       0.35       0.20
C10   -0.24  -2.11  -0.88  5.56       -3.29      -4.83
C11   -1.00  -2.00  -2.17  -1.97      2.02       3.22
H12   -1.40  1.12   1.85   -0.36      0.14       1.98
H13   0.04   2.35   -0.20  -0.65      -2.05      0.04
H14   2.06   0.65   -0.10  3.10       -0.14      -4.13
H15   1.18   -0.35  0.96   0.00       1.98       -1.15
H16   2.77   1.12   2.02   0.39       0.22       0.07
H17   1.80   2.61   1.58   0.54       0.20       -0.26
H18   0.91   0.51   3.32   -0.09      2.15       -1.17
H19   -1.03  1.01   -1.96  0.06       -0.41      1.20
H20   0.74   -0.63  -2.21  -0.48      -0.42      0.22
H21   0.68   -2.91  -0.79  -1.99      2.30       -0.69
H22   -0.64  -2.10  -0.01  -3.29      0.17       4.92
H23   -2.05  -1.79  -1.97  -0.04      -0.54      -0.60
H24   -0.69  -2.38  -3.06  0.63       -1.39      -1.94

CCSCC=O

Energy above the relaxed shape: 1.18 eV

atom  x (Å)  y (Å)  z (Å)  Fx (eV/Å)  Fy (eV/Å)  Fz (eV/Å)
C1    -0.59  -0.98  -1.47  0.01       -0.02      0.01
C2    -1.21  -0.03  -0.46  0.01       0.03       0.02
S3    -0.30  1.52   -0.24  0.06       0.02       -0.04
C4    1.22   0.90   0.53   0.07       0.72       -0.50
C5    0.84   0.33   1.86   0.77       17.31      -3.12
O6    0.79   -0.71  2.05   -0.84      -18.81     3.57
H7    -1.23  -1.85  -1.61  0.00       0.00       -0.01
H8    -0.46  -0.49  -2.44  0.00       0.00       0.01
H9    0.38   -1.34  -1.13  -0.01      0.00       -0.02
H10   -2.20  0.30   -0.79  0.00       -0.01      0.00
H11   -1.33  -0.52  0.51   -0.03      -0.01      -0.02
H12   1.71   0.16   -0.09  0.01       -0.03      -0.01
H13   1.86   1.78   0.65   0.01       0.02       -0.05
H14   0.54   1.07   2.62   -0.06      0.78       0.15

C=C[C@@H](S/C=C/c1ccc(N)cc1)[C@@H]1CO1

Energy above the relaxed shape: 2.53 eV

atom  x (Å)  y (Å)  z (Å)  Fx (eV/Å)  Fy (eV/Å)  Fz (eV/Å)
C1    -2.51  -2.82  -0.47  3.12       -0.90      3.14
C2    -1.85  -2.78  -1.60  3.27       -0.24      0.71
C3    -0.28  -2.97  -1.64  -1.56      0.22       1.29
S4    0.51   -1.55  -2.40  0.46       0.05       -0.55
C5    0.11   -0.30  -1.29  1.73       2.60       1.71
C6    1.09   0.67   -0.85  -4.64      -2.59      -1.50
C7    0.64   1.82   -0.07  2.21       -0.24      1.13
C8    1.67   2.45   0.67   1.70       0.92       -0.06
C9    1.48   3.53   1.51   -6.28      -3.97      -3.22
C10   0.10   3.92   1.67   6.05       5.67       4.92
N11   -0.10  5.06   2.60   0.21       -0.99      -0.86
C12   -0.90  3.37   1.10   -4.75      -4.22      -4.05
C13   -0.61  2.27   0.20   -2.49      0.08       0.15
C14   0.39   -3.28  -0.29  0.05       -3.52      -3.33
C15   1.50   -4.24  -0.25  -1.01      -0.54      -3.99
O16   0.26   -4.68  0.18   -1.73      0.61       0.26
H17   -3.51  -2.69  -0.40  -3.36      0.52       -0.04
H18   -2.02  -3.03  0.58   -0.73      0.35       -2.42
H19   -2.27  -2.53  -2.52  -0.64      0.11       -1.04
H20   -0.08  -3.77  -2.32  0.24       -0.65      -0.45
H21   -0.97  -0.27  -0.95  1.34       0.14       -0.28
H22   2.11   0.56   -1.17  0.20       0.03       0.05
H23   2.72   2.16   0.49   -0.53      -0.08      -0.02
H24   2.23   4.04   1.83   4.32       3.04       2.42
H25   0.65   5.78   2.77   -1.04      -1.35      -0.80
H26   -0.99  5.46   2.33   0.04       0.67       0.37
H27   -1.98  3.64   1.17   1.37       0.01       0.27
H28   -1.46  1.72   -0.25  0.37       0.62       0.11
H29   0.32   -2.60  0.43   -0.37      2.62       2.80
H30   2.19   -4.24  0.49   2.36       0.32       2.00
H31   1.78   -4.71  -1.24  0.09       0.70       1.25

N#C/C=C/C(=O)CC(F)F

Energy above the relaxed shape: 0.82 eV

atom  x (Å)  y (Å)  z (Å)  Fx (eV/Å)  Fy (eV/Å)  Fz (eV/Å)
N1    -1.09  -4.58  -0.89  0.01       -1.88      -0.75
C2    -1.00  -3.55  -0.42  -0.33      4.47       1.69
C3    -1.02  -2.11  0.14   2.06       -4.22      -3.10
C4    -0.13  -1.23  -0.28  -1.66      0.71       1.78
C5    -0.23  0.10   0.37   3.63       0.97       -3.09
O6    -1.02  0.39   1.18   -2.57      0.65       2.58
C7    0.88   1.10   -0.13  -2.01      -1.11      -2.36
C8    0.60   2.50   0.21   -1.08      -0.26      4.40
F9    1.61   3.34   0.03   1.21       0.54       -0.71
F10   -0.46  2.98   -0.43  -0.70      0.16       -0.96
H11   -1.73  -1.93  0.85   -1.73      0.63       1.81
H12   0.59   -1.39  -1.01  1.21       -0.51      -1.22
H13   0.89   1.04   -1.24  0.21       -0.26      0.58
H14   1.78   0.73   0.25   1.57       -0.21      0.55
H15   0.35   2.51   1.32   0.20       0.31       -1.21